# Bonds broken and formed, computed (gas phase, 298.15 K, bond dissociation enthalpies in kJ/mol, ±2 kJ/mol)

C[Si](C)(C)CC(O)O + S → C[Si](C)(C)CS + OCO; broken C-C in C[Si](C)(C)CC(O)O 374.5, S-H in S 380.5; formed C-S in C[Si](C)(C)CS 305.1, C-H in OCO 411.2; ΔH 755.0 - 716.3 = 38.7 kJ/mol

N#CC(O)CCCO + CCl → COCCCC(O)C#N + Cl; broken O-H in N#CC(O)CCCO 448.4, C-Cl in CCl 349.7; formed O-C in COCCCC(O)C#N 362.1, H-Cl in Cl 431.1; ΔH 798.1 - 793.2 = 4.9 kJ/mol

N#CC(O)CF + C → COC(C#N)CF + [H][H]; broken O-H in N#CC(O)CF 459.3, C-H in C 438.0; formed O-C in COC(C#N)CF 368.3, H-H in [H][H] 435.4; ΔH 897.3 - 803.7 = 93.6 kJ/mol

NC(=O)C(O)C[N+](=O)[O-] + OO → NC(=O)C(O)(O)C[N+](=O)[O-] + O; broken C-H in NC(=O)C(O)C[N+](=O)[O-] 358.9, O-O in OO 209.5; formed C-O in NC(=O)C(O)(O)C[N+](=O)[O-] 368.0, H-O in O 496.4; ΔH 568.4 - 864.4 = -296.0 kJ/mol

NC(=O)CC(O)F + OO → NC(=O)CO + OC(O)F; broken C-C in NC(=O)CC(O)F 382.9, O-O in OO 209.5; formed C-O in NC(=O)CO 385.9, C-O in OC(O)F 443.4; ΔH 592.4 - 829.3 = -236.9 kJ/mol

NC(O)CBr + [H][H] → OCCBr + N; broken C-N in NC(O)CBr 358.9, H-H in [H][H] 435.4; formed C-H in OCCBr 384.8, N-H in N 448.6; ΔH 794.3 - 833.4 = -39.1 kJ/mol